Acidities (calculated, isolated molecules, 298.15 K, ±0.02 eV):

**COc1ccc(C2CN=NN2)cc1**

ion formed: atom; deprotonation enthalpy (eV)
COc1ccc(C2CN=N[N-]2)cc1: N; 15.407

**CP(C)C1CN=NN1**

CP(C)C1CN=N[N-]1: N; 15.247

**CS(=O)(=O)N1CCN=N1**

[CH2-]S(=O)(=O)N1CCN=N1: C; 15.433

**CS(=O)C1CN=NN1**

CS(=O)C1CN=N[N-]1: N; 14.860
[CH2-]S(=O)C1CN=NN1: C; 15.593
CS(=O)[C-]1CN=NN1: C; 15.871

**FC(F)(F)C1CN=NN1**

FC(F)(F)C1CN=N[N-]1: N; 15.084

**FC(F)C1CN=NN1**

FC(F)C1CN=N[N-]1: N; 15.183